## Bond strengths (computed, isolated molecules, 298.15 K, some bonds left out, ±0.6 kcal/mol)

### CC(=O)c1coc(Br)n1

| bond | radicals formed | bond dissociation enthalpy (kcal/mol) |
| --- | --- | --- |
| C-H | CC(=O)c1[c]oc(Br)n1 + [H] | 122.8 |
| C-C | C[C]=O + Brc1n[c]co1 | 105.2 |
| C-H | [CH2]C(=O)c1coc(Br)n1 + [H] | 95.7 |
| C-C | [CH3] + O=[C]c1coc(Br)n1 | 88.4 |
| C-Br | CC(=O)c1co[c]n1 + [Br] | 84.1 |

### COc1ccc(C#N)cc1

| bond | radicals formed | bond dissociation enthalpy (kcal/mol) |
| --- | --- | --- |
| C-C | COc1cc[c]cc1 + [C]#N | 135.7 |
| C-H | COc1c[c]c(C#N)cc1 + [H] | 114.2 |
| C-H | COc1[c]cc(C#N)cc1 + [H] | 113.2 |
| C-O | C[O] + N#Cc1cc[c]cc1 | 103.1 |
| C-H | [CH2]Oc1ccc(C#N)cc1 + [H] | 98.3 |
| C-O | [CH3] + N#Cc1ccc([O])cc1 | 67.1 |

### C#CCCC(=O)OC(C)CCC#N

| bond | radicals formed | bond dissociation enthalpy (kcal/mol) |
| --- | --- | --- |
| C-H | [C]#CCCC(=O)OC(C)CCC#N + [H] | 133.3 |
| C-C | [C]#C + [CH2]CC(=O)OC(C)CCC#N | 125.1 |
| C-C | C#CCCC(=O)OC(C)C[CH2] + [C]#N | 121.1 |
| C-H | C#CCCC(=O)OC([CH2])CCC#N + [H] | 102.7 |
| C-H | C#CCCC(=O)OC(C)[CH]CC#N + [H] | 101.0 |
| C-O | C#CCC[C]=O + CC([O])CCC#N | 100.7 |
| C-H | C#CCCC(=O)O[C](C)CCC#N + [H] | 98.7 |
| C-H | C#CC[CH]C(=O)OC(C)CCC#N + [H] | 95.3 |
| C-C | C#CC[CH2] + CC(CCC#N)O[C]=O | 94.1 |
| C-H | C#CCCC(=O)OC(C)C[CH]C#N + [H] | 93.5 |
| C-O | C#CCCC([O])=O + C[CH]CCC#N | 91.8 |
| C-C | C#CCCC(=O)O[CH]CCC#N + [CH3] | 90.7 |
| C-C | C#CCCC(=O)O[CH]C + [CH2]CC#N | 90.4 |
| C-H | C#C[CH]CC(=O)OC(C)CCC#N + [H] | 89.0 |
| C-C | C#CCCC(=O)OC([CH2])C + [CH2]C#N | 84.4 |
| C-C | C#C[CH2] + [CH2]C(=O)OC(C)CCC#N | 75.2 |

### CC(=O)OC(C=O)C=C[Si](C)(C)C

| bond | radicals formed | bond dissociation enthalpy (kcal/mol) |
| --- | --- | --- |
| C-H | CC(=O)OC([C]=C[Si](C)(C)C)C=O + [H] | 106.9 |
| C-Si | [CH]=CC(C=O)OC(C)=O + C[Si](C)C | 103.0 |
| C-H | CC(=O)OC(C=O)C=[C][Si](C)(C)C + [H] | 103.0 |
| C-H | [CH2][Si](C)(C)C=CC(C=O)OC(C)=O + [H] | 101.5 |
| C-O | C[C]=O + C[Si](C)(C)C=CC([O])C=O | 99.5 |
| C-H | [CH2]C(=O)OC(C=O)C=C[Si](C)(C)C + [H] | 98.6 |
| C-C | [CH3] + C[Si](C)(C)C=CC(C=O)O[C]=O | 95.7 |
| C-Si | CC(=O)OC(C=O)C=C[Si](C)C + [CH3] | 91.3 |
| C-H | CC(=O)OC([C]=O)C=C[Si](C)(C)C + [H] | 89.6 |
| C-C | CC(=O)O[CH]C=O + [CH]=C[Si](C)(C)C | 87.2 |
| C-H | CC(=O)O[C](C=O)C=C[Si](C)(C)C + [H] | 78.8 |
| C-O | CC([O])=O + C[Si](C)(C)C=C[CH]C=O | 67.3 |
| C-C | CC(=O)O[CH]C=C[Si](C)(C)C + [CH]=O | 65.1 |

### O=[N+]([O-])c1ccc(C(Cl)Cl)cc1

| bond | radicals formed | bond dissociation enthalpy (kcal/mol) |
| --- | --- | --- |
| C-H | O=[N+]([O-])c1[c]cc(C(Cl)Cl)cc1 + [H] | 115.9 |
| C-H | O=[N+]([O-])c1c[c]c(C(Cl)Cl)cc1 + [H] | 114.0 |
| C-C | O=[N+]([O-])c1cc[c]cc1 + Cl[CH]Cl | 98.0 |
| C-H | O=[N+]([O-])c1ccc([C](Cl)Cl)cc1 + [H] | 95.3 |
| C-N | O=[N+][O-] + ClC(Cl)c1cc[c]cc1 | 72.8 |
| C-Cl | O=[N+]([O-])c1ccc([CH]Cl)cc1 + [Cl] | 65.7 |

### CC(C)C(N)C(N)C(Cl)(c1nc(F)c(CCl)o1)c1nnns1

| bond | radicals formed | bond dissociation enthalpy (kcal/mol) |
| --- | --- | --- |
| C-F | CC(C)C(N)C(N)C(Cl)(c1n[c]c(CCl)o1)c1nnns1 + [F] | 131.6 |
| C-C | CC(C)C(N)C(N)C(Cl)(c1nc(F)[c]o1)c1nnns1 + [CH2]Cl | 113.3 |
| N-H | CC(C)C(N)C([NH])C(Cl)(c1nc(F)c(CCl)o1)c1nnns1 + [H] | 103.7 |
| C-H | [CH2]C(C)C(N)C(N)C(Cl)(c1nc(F)c(CCl)o1)c1nnns1 + [H] | 102.4 |
| N-H | CC(C)C([NH])C(N)C(Cl)(c1nc(F)c(CCl)o1)c1nnns1 + [H] | 101.5 |
| C-C | CC(C)C(N)C(N)[C](Cl)c1nnns1 + Fc1n[c]oc1CCl | 97.2 |
| C-H | C[C](C)C(N)C(N)C(Cl)(c1nc(F)c(CCl)o1)c1nnns1 + [H] | 96.1 |
| C-H | CC(C)[C](N)C(N)C(Cl)(c1nc(F)c(CCl)o1)c1nnns1 + [H] | 92.7 |
| C-C | CC(C)C(N)C(N)[C](Cl)c1nc(F)c(CCl)o1 + [c]1nnns1 | 91.9 |
| C-C | [CH3] + C[CH]C(N)C(N)C(Cl)(c1nc(F)c(CCl)o1)c1nnns1 | 87.6 |
| C-N | CC(C)[CH]C(N)C(Cl)(c1nc(F)c(CCl)o1)c1nnns1 + [NH2] | 87.0 |
| C-N | CC(C)C(N)[CH]C(Cl)(c1nc(F)c(CCl)o1)c1nnns1 + [NH2] | 86.8 |
| C-H | CC(C)C(N)C(N)C(Cl)(c1nc(F)c([CH]Cl)o1)c1nnns1 + [H] | 86.0 |
| C-C | C[CH]C + N[CH]C(N)C(Cl)(c1nc(F)c(CCl)o1)c1nnns1 | 80.1 |
| C-Cl | [CH2]c1oc(C(Cl)(c2nnns2)C(N)C(N)C(C)C)nc1F + [Cl] | 68.5 |
| C-C | CC(C)C(N)[CH]N + Fc1nc([C](Cl)c2nnns2)oc1CCl | 66.1 |
| C-Cl | CC(C)C(N)C(N)[C](c1nc(F)c(CCl)o1)c1nnns1 + [Cl] | 60.5 |